## Enthalpies of isomers of C13H16FN, calculated (isolated molecules, 298.15 K, ±1 kJ/mol)

| isomer | ΔH relative to the lowest isomer listed (kJ/mol) |
| --- | --- |
| CN(/C=C/C1CC1)Cc1ccc(F)cc1 | 0 |
| CN(/C=C\C1CC1)Cc1ccc(F)cc1 | 10 |